Calculated bond dissociation enthalpy by substituent (isolated molecules, 298.15 K, ±0.5 kcal/mol)

| substituent | molecule | product | bond dissociation enthalpy (kcal/mol) |
| --- | --- | --- | --- |
| benzyl | O=S(=O)(CCc1ccccc1)NCS | O=S(=O)(CCc1ccccc1)N[CH]S + [H] | 90.2 |
| aminomethyl | NCCS(=O)(=O)NCS | NCCS(=O)(=O)N[CH]S + [H] | 90.6 |
| acetyl | CC(=O)CS(=O)(=O)NCS | CC(=O)CS(=O)(=O)N[CH]S + [H] | 90.7 |
| carboxy | O=C(O)CS(=O)(=O)NCS | O=C(O)CS(=O)(=O)N[CH]S + [H] | 90.9 |
| carbamoyl | NC(=O)CS(=O)(=O)NCS | NC(=O)CS(=O)(=O)N[CH]S + [H] | 91.6 |
| acetoxy | CC(=O)OCS(=O)(=O)NCS | CC(=O)OCS(=O)(=O)N[CH]S + [H] | 91.9 |
| formyl | O=CCS(=O)(=O)NCS | O=CCS(=O)(=O)N[CH]S + [H] | 92.0 |
| chloro | O=S(=O)(CCl)NCS | O=S(=O)(CCl)N[CH]S + [H] | 92.0 |
| methoxy | COCS(=O)(=O)NCS | COCS(=O)(=O)N[CH]S + [H] | 92.3 |
| tert-butyl | CC(C)(C)CS(=O)(=O)NCS | CC(C)(C)CS(=O)(=O)N[CH]S + [H] | 92.5 |
| methylthio | CSCS(=O)(=O)NCS | CSCS(=O)(=O)N[CH]S + [H] | 92.5 |
| nitro | O=[N+]([O-])CS(=O)(=O)NCS | O=[N+]([O-])CS(=O)(=O)N[CH]S + [H] | 92.7 |
| bromo | O=S(=O)(CBr)NCS | O=S(=O)(CBr)N[CH]S + [H] | 92.7 |
| phenyl | O=S(=O)(Cc1ccccc1)NCS | O=S(=O)(Cc1ccccc1)N[CH]S + [H] | 92.7 |
| trifluoromethyl | O=S(=O)(CC(F)(F)F)NCS | O=S(=O)(CC(F)(F)F)N[CH]S + [H] | 92.7 |
| dimethylamino | CN(C)CS(=O)(=O)NCS | CN(C)CS(=O)(=O)N[CH]S + [H] | 92.8 |
| cyclopropyl | O=S(=O)(CC1CC1)NCS | O=S(=O)(CC1CC1)N[CH]S + [H] | 92.8 |
| mercapto | O=S(=O)(CS)NCS | O=S(=O)(CS)N[CH]S + [H] | 92.8 |
| acetamido | CC(=O)NCS(=O)(=O)NCS | CC(=O)NCS(=O)(=O)N[CH]S + [H] | 93.0 |
| amino | NCS(=O)(=O)NCS | NCS(=O)(=O)N[CH]S + [H] | 93.1 |
| ethynyl | C#CCS(=O)(=O)NCS | C#CCS(=O)(=O)N[CH]S + [H] | 93.2 |
| isopropyl | CC(C)CS(=O)(=O)NCS | CC(C)CS(=O)(=O)N[CH]S + [H] | 93.2 |
| vinyl | C=CCS(=O)(=O)NCS | C=CCS(=O)(=O)N[CH]S + [H] | 93.2 |
| H | CS(=O)(=O)NCS | CS(=O)(=O)N[CH]S + [H] | 93.2 |
| hydroxymethyl | O=S(=O)(CCO)NCS | O=S(=O)(CCO)N[CH]S + [H] | 93.3 |
| fluoro | O=S(=O)(CF)NCS | O=S(=O)(CF)N[CH]S + [H] | 93.4 |
| methoxycarbonyl | COC(=O)CS(=O)(=O)NCS | COC(=O)CS(=O)(=O)N[CH]S + [H] | 93.5 |
| methylsulfonyl | CS(=O)(=O)CS(=O)(=O)NCS | CS(=O)(=O)CS(=O)(=O)N[CH]S + [H] | 93.5 |
| ethyl | CCCS(=O)(=O)NCS | CCCS(=O)(=O)N[CH]S + [H] | 93.6 |
| hydroxy | O=S(=O)(CO)NCS | O=S(=O)(CO)N[CH]S + [H] | 93.7 |
| methyl | CCS(=O)(=O)NCS | CCS(=O)(=O)N[CH]S + [H] | 93.8 |
| cyano | N#CCS(=O)(=O)NCS | N#CCS(=O)(=O)N[CH]S + [H] | 94.1 |

| substituent | molecule | product | bond dissociation enthalpy (kcal/mol) |
| --- | --- | --- | --- |
| hydroxy | OCNc1cccc(S)c1 | OCNc1[c]ccc(S)c1 + [H] | 112.5 |
| amino | NCNc1cccc(S)c1 | NCNc1[c]ccc(S)c1 + [H] | 112.8 |
| trifluoromethyl | FC(F)(F)CNc1cccc(S)c1 | FC(F)(F)CNc1[c]ccc(S)c1 + [H] | 112.8 |
| methylsulfonyl | CS(=O)(=O)CNc1cccc(S)c1 | CS(=O)(=O)CNc1[c]ccc(S)c1 + [H] | 112.9 |
| mercapto | SCNc1cccc(S)c1 | SCNc1[c]ccc(S)c1 + [H] | 112.9 |
| tert-butyl | CC(C)(C)CNc1cccc(S)c1 | CC(C)(C)CNc1[c]ccc(S)c1 + [H] | 113.0 |
| methylthio | CSCNc1cccc(S)c1 | CSCNc1[c]ccc(S)c1 + [H] | 113.0 |
| benzyl | Sc1cccc(NCCc2ccccc2)c1 | Sc1cc[c]c(NCCc2ccccc2)c1 + [H] | 113.0 |
| cyano | N#CCNc1cccc(S)c1 | N#CCNc1[c]ccc(S)c1 + [H] | 113.1 |
| hydroxymethyl | OCCNc1cccc(S)c1 | OCCNc1[c]ccc(S)c1 + [H] | 113.2 |
| nitro | O=[N+]([O-])CNc1cccc(S)c1 | O=[N+]([O-])CNc1[c]ccc(S)c1 + [H] | 113.2 |
| isopropyl | CC(C)CNc1cccc(S)c1 | CC(C)CNc1[c]ccc(S)c1 + [H] | 113.3 |
| ethynyl | C#CCNc1cccc(S)c1 | C#CCNc1[c]ccc(S)c1 + [H] | 113.3 |
| vinyl | C=CCNc1cccc(S)c1 | C=CCNc1[c]ccc(S)c1 + [H] | 113.3 |
| cyclopropyl | Sc1cccc(NCC2CC2)c1 | Sc1cc[c]c(NCC2CC2)c1 + [H] | 113.3 |
| acetoxy | CC(=O)OCNc1cccc(S)c1 | CC(=O)OCNc1[c]ccc(S)c1 + [H] | 113.4 |
| ethyl | CCCNc1cccc(S)c1 | CCCNc1[c]ccc(S)c1 + [H] | 113.4 |
| methyl | CCNc1cccc(S)c1 | CCNc1[c]ccc(S)c1 + [H] | 113.4 |
| aminomethyl | NCCNc1cccc(S)c1 | NCCNc1[c]ccc(S)c1 + [H] | 113.4 |
| H | CNc1cccc(S)c1 | CNc1[c]ccc(S)c1 + [H] | 113.5 |
| formyl | O=CCNc1cccc(S)c1 | O=CCNc1[c]ccc(S)c1 + [H] | 113.5 |
| acetyl | CC(=O)CNc1cccc(S)c1 | CC(=O)CNc1[c]ccc(S)c1 + [H] | 113.5 |
| fluoro | FCNc1cccc(S)c1 | FCNc1[c]ccc(S)c1 + [H] | 113.6 |
| methoxycarbonyl | COC(=O)CNc1cccc(S)c1 | COC(=O)CNc1[c]ccc(S)c1 + [H] | 113.6 |
| dimethylamino | CN(C)CNc1cccc(S)c1 | CN(C)CNc1[c]ccc(S)c1 + [H] | 113.6 |
| carboxy | O=C(O)CNc1cccc(S)c1 | O=C(O)CNc1[c]ccc(S)c1 + [H] | 113.6 |
| methoxy | COCNc1cccc(S)c1 | COCNc1[c]ccc(S)c1 + [H] | 113.7 |
| phenyl | Sc1cccc(NCc2ccccc2)c1 | Sc1cc[c]c(NCc2ccccc2)c1 + [H] | 113.7 |
| carbamoyl | NC(=O)CNc1cccc(S)c1 | NC(=O)CNc1[c]ccc(S)c1 + [H] | 113.9 |
| chloro | Sc1cccc(NCCl)c1 | Sc1cc[c]c(NCCl)c1 + [H] | 114.0 |
| bromo | Sc1cccc(NCBr)c1 | Sc1cc[c]c(NCBr)c1 + [H] | 114.1 |
| acetamido | CC(=O)NCNc1cccc(S)c1 | CC(=O)NCNc1[c]ccc(S)c1 + [H] | 114.1 |

| substituent | molecule | product | bond dissociation enthalpy (kcal/mol) |
| --- | --- | --- | --- |
| methylthio | CSc1cc(=O)c2ccccc2o1 | CSc1[c]c(=O)c2ccccc2o1 + [H] | 114.9 |
| trimethylsilyl | C[Si](C)(C)c1cc(=O)c2ccccc2o1 | C[Si](C)(C)c1[c]c(=O)c2ccccc2o1 + [H] | 114.9 |
| 4-fluorophenyl | O=c1cc(-c2ccc(F)cc2)oc2ccccc12 | O=c1[c]c(-c2ccc(F)cc2)oc2ccccc12 + [H] | 115.4 |
| 4-chlorophenyl | O=c1cc(-c2ccc(Cl)cc2)oc2ccccc12 | O=c1[c]c(-c2ccc(Cl)cc2)oc2ccccc12 + [H] | 115.5 |
| 4-aminophenyl | Nc1ccc(-c2cc(=O)c3ccccc3o2)cc1 | Nc1ccc(-c2[c]c(=O)c3ccccc3o2)cc1 + [H] | 115.6 |
| dimethylamino | CN(C)c1cc(=O)c2ccccc2o1 | CN(C)c1[c]c(=O)c2ccccc2o1 + [H] | 115.9 |
| isopropenyl | C=C(C)c1cc(=O)c2ccccc2o1 | C=C(C)c1[c]c(=O)c2ccccc2o1 + [H] | 116.0 |
| cyclopropyl | O=c1cc(C2CC2)oc2ccccc12 | O=c1[c]c(C2CC2)oc2ccccc12 + [H] | 116.0 |
| isopropyl | CC(C)c1cc(=O)c2ccccc2o1 | CC(C)c1[c]c(=O)c2ccccc2o1 + [H] | 116.1 |
| aminomethyl | NCc1cc(=O)c2ccccc2o1 | NCc1[c]c(=O)c2ccccc2o1 + [H] | 116.2 |
| dimethylphosphino | CP(C)c1cc(=O)c2ccccc2o1 | CP(C)c1[c]c(=O)c2ccccc2o1 + [H] | 116.3 |
| 2-hydroxyethyl | O=c1cc(CCO)oc2ccccc12 | O=c1[c]c(CCO)oc2ccccc12 + [H] | 116.3 |
| cyclobutyl | O=c1cc(C2CCC2)oc2ccccc12 | O=c1[c]c(C2CCC2)oc2ccccc12 + [H] | 116.4 |
| 2-oxopropyl | CC(=O)Cc1cc(=O)c2ccccc2o1 | CC(=O)Cc1[c]c(=O)c2ccccc2o1 + [H] | 116.5 |
| 2-thienyl | O=c1cc(-c2cccs2)oc2ccccc12 | O=c1[c]c(-c2cccs2)oc2ccccc12 + [H] | 116.5 |
| benzyl | O=c1cc(Cc2ccccc2)oc2ccccc12 | O=c1[c]c(Cc2ccccc2)oc2ccccc12 + [H] | 116.7 |
| allyl | C=CCc1cc(=O)c2ccccc2o1 | C=CCc1[c]c(=O)c2ccccc2o1 + [H] | 116.7 |
| methoxy | COc1cc(=O)c2ccccc2o1 | COc1[c]c(=O)c2ccccc2o1 + [H] | 116.7 |
| H | O=c1ccoc2ccccc12 | O=c1[c]coc2ccccc12 + [H] | 116.8 |
| dihydroxyboryl | O=c1cc(B(O)O)oc2ccccc12 | O=c1[c]c(B(O)O)oc2ccccc12 + [H] | 116.8 |
| chloromethyl | O=c1cc(CCl)oc2ccccc12 | O=c1[c]c(CCl)oc2ccccc12 + [H] | 116.8 |
| vinyl | C=Cc1cc(=O)c2ccccc2o1 | C=Cc1[c]c(=O)c2ccccc2o1 + [H] | 116.8 |
| acetyl | CC(=O)c1cc(=O)c2ccccc2o1 | CC(=O)c1[c]c(=O)c2ccccc2o1 + [H] | 116.8 |
| hydroxymethyl | O=c1cc(CO)oc2ccccc12 | O=c1[c]c(CO)oc2ccccc12 + [H] | 116.9 |
| methoxymethyl | COCc1cc(=O)c2ccccc2o1 | COCc1[c]c(=O)c2ccccc2o1 + [H] | 116.9 |
| amino | Nc1cc(=O)c2ccccc2o1 | Nc1[c]c(=O)c2ccccc2o1 + [H] | 117.2 |
| fluoromethyl | O=c1cc(CF)oc2ccccc12 | O=c1[c]c(CF)oc2ccccc12 + [H] | 117.3 |
| methoxycarbonyl | COC(=O)c1cc(=O)c2ccccc2o1 | COC(=O)c1[c]c(=O)c2ccccc2o1 + [H] | 117.3 |
| difluoromethyl | O=c1cc(C(F)F)oc2ccccc12 | O=c1[c]c(C(F)F)oc2ccccc12 + [H] | 117.4 |
| phenoxy | O=c1cc(Oc2ccccc2)oc2ccccc12 | O=c1[c]c(Oc2ccccc2)oc2ccccc12 + [H] | 117.7 |
| 2-furyl | O=c1cc(-c2ccco2)oc2ccccc12 | O=c1[c]c(-c2ccco2)oc2ccccc12 + [H] | 117.7 |
| trifluoromethoxy | O=c1cc(OC(F)(F)F)oc2ccccc12 | O=c1[c]c(OC(F)(F)F)oc2ccccc12 + [H] | 117.9 |
| cyano | N#Cc1cc(=O)c2ccccc2o1 | N#Cc1[c]c(=O)c2ccccc2o1 + [H] | 117.9 |
| hydroxy | O=c1cc(O)oc2ccccc12 | O=c1[c]c(O)oc2ccccc12 + [H] | 117.9 |
| oxiranyl | O=c1cc(C2CO2)oc2ccccc12 | O=c1[c]c(C2CO2)oc2ccccc12 + [H] | 118.0 |
| trifluoromethyl | O=c1cc(C(F)(F)F)oc2ccccc12 | O=c1[c]c(C(F)(F)F)oc2ccccc12 + [H] | 118.0 |
| carbamoyl | NC(=O)c1cc(=O)c2ccccc2o1 | NC(=O)c1[c]c(=O)c2ccccc2o1 + [H] | 118.1 |
| methylsulfonyl | CS(=O)(=O)c1cc(=O)c2ccccc2o1 | CS(=O)(=O)c1[c]c(=O)c2ccccc2o1 + [H] | 118.6 |
| nitro | O=c1cc([N+](=O)[O-])oc2ccccc12 | O=c1[c]c([N+](=O)[O-])oc2ccccc12 + [H] | 118.9 |
| methylsulfinyl | CS(=O)c1cc(=O)c2ccccc2o1 | CS(=O)c1[c]c(=O)c2ccccc2o1 + [H] | 119.1 |